## Bond lengths and angles of O=C[C@@H]1CS[C@@H](O)C1, computed (gas phase, atoms numbered as in the SMILES, hydrogens last)

{"bond": "O1=C2", "length_angstrom": 1.207}
{"bond": "C2-C3", "length_angstrom": 1.503}
{"bond": "C3-C4", "length_angstrom": 1.522}
{"bond": "C4-S5", "length_angstrom": 1.827}
{"bond": "S5-C6", "length_angstrom": 1.816}
{"bond": "C6-O7", "length_angstrom": 1.415}
{"bond": "C6-C8", "length_angstrom": 1.515}
{"bond": "C8-C3", "length_angstrom": 1.534}

{"angle": "O1-C2-C3", "value_degrees": 124.8}
{"angle": "C2-C3-C4", "value_degrees": 113.6}
{"angle": "C2-C3-C8", "value_degrees": 111.2}
{"angle": "C4-C3-C8", "value_degrees": 107.0}
{"angle": "C3-C4-S5", "value_degrees": 106.4}
{"angle": "C4-S5-C6", "value_degrees": 94.2}
{"angle": "S5-C6-O7", "value_degrees": 113.2}
{"angle": "S5-C6-C8", "value_degrees": 105.3}
{"angle": "O7-C6-C8", "value_degrees": 107.3}
{"angle": "C6-C8-C3", "value_degrees": 105.0}